**Bonds broken and formed (calculated, gas phase, 298.15 K, bond dissociation enthalpies in kJ/mol, machine-learned potential, ±2 kJ/mol)**

C=CCN(C(=O)O)c1cccs1 + Br → O=C(O)Br + C=CCNc1cccs1: ΔH 71 kJ/mol
  broken: C-N in C=CCN(C(=O)O)c1cccs1 324, Br-H in Br 365
  formed: C-Br in O=C(O)Br 288, N-H in C=CCNc1cccs1 330